Calculated geometry and vibrations (isolated molecules, Å, at the energy minimum):

NCc1ccc2cc(C=O)oc2c1, C10H9NO2:

Vibrational wavenumbers, cm⁻¹: 40, 75, 130, 152, 174, 236, 248, 290, 316, 352, 425, 437, 467, 567, 616, 619, 656, 747, 759, 765, 822, 846, 851, 864, 885, 950, 982, 985, 998, 1006, 1072, 1141, 1153, 1163, 1185, 1224, 1273, 1290, 1315, 1341, 1384, 1421, 1428, 1463, 1514, 1529, 1600, 1630, 1659, 1671, 1746, 2972, 2998, 3058, 3194, 3199, 3210, 3266, 3504, 3594
Zero-point energy: 451 kJ/mol
Entropy at 298.15 K (vibrations below 60 cm^-1 counted as 60): 432.1 J/(mol K)
Rotational constants (GHz): 2.992, 0.382, 0.345

22
NCc1ccc2cc(C=O)oc2c1
C -1.478 -1.313 3.981
H -0.913 2.679 0.169
H 1.054 -1.881 -0.447
H 0.045 -0.255 -3.861
C -1.077 -0.634 2.754
C 0.227 1.374 -1.094
O -2.134 -0.780 4.848
C -0.082 -0.551 0.816
H 1.465 0.160 -4.540
C -0.648 0.708 1.027
C 0.637 -0.892 -0.321
N 0.889 0.286 -3.719
H 0.357 2.106 -1.879
C 0.793 0.095 -1.283
H -1.139 -2.358 4.065
C 1.593 -0.186 -2.529
H 2.537 0.359 -2.473
C -0.488 1.694 0.042
H 1.841 -1.252 -2.552
O -0.339 -1.378 1.864
H -1.847 1.389 2.829
C -1.295 0.630 2.303

Nc1cc2ccc(-c3ccccc3)cc2o1, C14H11NO:

Vibrational wavenumbers, cm⁻¹: 52, 68, 91, 145, 216, 220, 254, 272, 308, 353, 407, 413, 446, 495, 524, 533, 618, 624, 631, 649, 684, 708, 711, 744, 747, 765, 776, 837, 854, 861, 886, 922, 934, 963, 989, 990, 1004, 1016, 1035, 1057, 1100, 1101, 1144, 1172, 1181, 1201, 1208, 1247, 1292, 1317, 1332, 1350, 1376, 1419, 1461, 1486, 1513, 1546, 1616, 1627, 1632, 1652, 1672, 1688, 3176, 3179, 3183, 3190, 3196, 3200, 3205, 3208, 3264, 3567, 3676
Zero-point energy: 563 kJ/mol
Entropy at 298.15 K (vibrations below 60 cm^-1 counted as 60): 457.4 J/(mol K)
Rotational constants (GHz): 1.822, 0.250, 0.225

27
Nc1cc2ccc(-c3ccccc3)cc2o1
C 0.492 1.188 -3.613
O 1.841 -0.290 -2.553
H 1.428 -1.089 0.036
C 0.710 -0.402 -0.389
H 3.400 -0.103 -4.400
H -2.104 1.345 0.346
C -0.574 -0.369 1.747
C -1.103 1.450 -1.538
H -1.809 2.151 -1.961
C -1.006 0.523 2.733
C -1.190 0.101 4.044
H -1.085 -1.551 5.415
C -0.371 0.082 0.354
C -1.259 0.999 -0.234
N 2.472 0.117 -4.723
H -0.330 -3.153 3.683
H 2.481 0.813 -5.450
H -1.517 0.808 4.793
C -0.944 -1.222 4.395
C -0.026 0.974 -2.285
C -0.332 -1.697 2.112
H 0.103 1.827 -4.385
C -0.514 -2.120 3.423
C 1.596 0.405 -3.699
H -1.176 1.559 2.473
C 0.841 0.060 -1.680
H -0.023 -2.407 1.357

Nc1cc2ccc(C(F)(F)F)cc2o1, C9H6F3NO:

Vibrational wavenumbers, cm⁻¹: 11, 80, 148, 157, 235, 238, 286, 292, 328, 403, 405, 447, 503, 533, 548, 588, 602, 668, 670, 686, 708, 746, 770, 772, 839, 858, 894, 931, 967, 994, 1071, 1098, 1145, 1170, 1187, 1202, 1221, 1260, 1319, 1360, 1389, 1424, 1476, 1538, 1625, 1634, 1674, 1690, 3198, 3215, 3225, 3267, 3574, 3684
Zero-point energy: 365 kJ/mol
Entropy at 298.15 K (vibrations below 60 cm^-1 counted as 60): 434.0 J/(mol K)
Rotational constants (GHz): 1.939, 0.359, 0.320

20
Nc1cc2ccc(C(F)(F)F)cc2o1
C -0.660 -0.132 -0.897
C 0.540 0.290 -0.315
H 0.752 1.544 -4.293
C 0.164 -0.703 3.257
C -0.122 -0.461 1.808
O 1.345 0.870 -1.261
C 0.850 0.148 1.018
F 0.727 -1.905 3.464
F 1.010 0.205 3.760
H 1.786 0.493 1.429
C 0.647 0.812 -2.430
C -0.568 0.223 -2.288
N 1.337 1.294 -3.515
F -0.946 -0.669 4.003
C -1.334 -0.901 1.266
H -2.558 -1.081 -0.489
C -1.616 -0.742 -0.084
H 2.002 2.014 -3.284
H -2.062 -1.365 1.916
H -1.293 0.065 -3.065

Nc1cc2ccc(Cc3ccccc3)cc2o1, C15H13NO:

Vibrational wavenumbers, cm⁻¹: 9, 18, 42, 111, 177, 188, 217, 242, 282, 316, 347, 365, 410, 433, 448, 497, 504, 574, 590, 624, 629, 646, 683, 708, 712, 744, 751, 763, 800, 820, 841, 858, 859, 884, 923, 937, 956, 961, 987, 998, 1004, 1019, 1050, 1098, 1101, 1137, 1148, 1171, 1192, 1196, 1198, 1230, 1232, 1279, 1300, 1333, 1348, 1365, 1385, 1418, 1470, 1482, 1491, 1524, 1532, 1627, 1631, 1634, 1653, 1674, 1689, 3033, 3078, 3168, 3169, 3172, 3184, 3193, 3193, 3195, 3205, 3263, 3567, 3675
Zero-point energy: 637 kJ/mol
Entropy at 298.15 K (vibrations below 60 cm^-1 counted as 60): 484.4 J/(mol K)
Rotational constants (GHz): 0.999, 0.243, 0.216

30
Nc1cc2ccc(Cc3ccccc3)cc2o1
H 2.923 -0.288 2.237
H -2.606 -3.059 -4.423
H 0.657 -0.526 2.740
H -0.944 -2.981 -4.295
N -1.814 -3.125 -3.807
C -2.995 -1.828 -2.012
H -0.303 0.935 2.855
C 1.424 1.105 1.607
C -1.060 -1.379 -0.923
H -4.026 -1.897 -2.309
C 2.249 3.042 0.413
C -0.668 -0.201 1.090
C 1.194 2.312 0.942
O -0.746 -2.094 -2.054
C 0.266 0.314 2.161
C 3.555 2.573 0.535
C -2.049 0.009 1.190
C -2.443 -1.188 -0.844
C 3.795 1.374 1.191
C -2.945 -0.473 0.241
C -1.933 -2.344 -2.677
C -0.154 -0.909 0.001
H 0.909 -1.074 -0.115
H 4.377 3.141 0.121
H 2.055 3.975 -0.097
H 0.178 2.671 0.835
C 2.733 0.646 1.724
H -4.006 -0.292 0.347
H 4.805 1.001 1.289
H -2.428 0.564 2.039

Nc1cc2ccc(F)cc2o1, C8H6FNO:

Vibrational wavenumbers, cm⁻¹: 115, 199, 212, 253, 300, 377, 394, 440, 441, 506, 580, 618, 630, 684, 712, 744, 760, 785, 822, 858, 859, 948, 958, 997, 1101, 1120, 1156, 1192, 1227, 1291, 1310, 1378, 1415, 1476, 1526, 1630, 1648, 1673, 1692, 3199, 3219, 3231, 3265, 3564, 3671
Zero-point energy: 330 kJ/mol
Entropy at 298.15 K (vibrations below 60 cm^-1 counted as 60): 374.4 J/(mol K)
Rotational constants (GHz): 3.297, 0.711, 0.585

17
Nc1cc2ccc(F)cc2o1
C 1.525 1.872 -0.754
C 1.060 2.269 0.494
H -0.163 1.747 2.178
O -0.160 -1.339 -1.000
C -0.179 0.221 0.648
C -1.031 -0.876 1.038
H -1.601 -0.986 1.942
H 1.557 0.392 -2.323
H -2.309 -3.204 0.384
C -0.971 -1.762 0.015
N -1.498 -3.020 -0.183
F 2.357 2.697 -1.417
H 1.378 3.222 0.889
H -1.667 -3.226 -1.155
C 1.178 0.673 -1.353
C 0.200 1.441 1.208
C 0.324 -0.119 -0.611

Nc1ccc2cc(Br)oc2c1, C8H6BrNO:

Vibrational wavenumbers, cm⁻¹: 81, 156, 178, 264, 271, 292, 341, 346, 435, 469, 519, 603, 613, 630, 661, 748, 778, 800, 826, 836, 849, 928, 952, 971, 1090, 1110, 1146, 1176, 1210, 1265, 1326, 1341, 1384, 1476, 1539, 1585, 1640, 1662, 1683, 3177, 3201, 3203, 3274, 3567, 3669
Zero-point energy: 325 kJ/mol
Entropy at 298.15 K (vibrations below 60 cm^-1 counted as 60): 397.0 J/(mol K)
Rotational constants (GHz): 3.175, 0.345, 0.312

17
Nc1ccc2cc(Br)oc2c1
C -0.379 0.677 1.576
C -1.051 1.096 0.441
H -0.623 1.115 2.535
C -0.437 -0.243 -2.850
C -1.175 0.645 -2.150
H -1.926 1.299 -2.552
H -1.810 1.863 0.512
N 1.220 -0.748 2.710
C 0.617 -0.318 1.524
O 0.445 -0.944 -2.076
Br -0.427 -0.662 -4.652
H 2.129 -1.161 2.585
H 1.703 -1.686 0.240
C 0.258 -0.476 -0.804
C -0.730 0.509 -0.785
H 1.235 -0.052 3.436
C 0.950 -0.915 0.310